## Isomers of C11H12N2O3 (computed, gas phase, 298.15 K, machine-learned potential, ±0.7 kcal/mol)

isomer	enthalpy above the lowest of these (kcal/mol)
O=C1C[C@H](Cc2ccccc2)CN1[N+](=O)[O-]	95.8
O=C(NC[N+](=O)[O-])c1cccc(C2CC2)c1	94.6
CC(=O)Nc1cccc(/C=C/C[N+](=O)[O-])c1	85.6
Cc1ccc(CC(=O)O/N=C/C(N)=O)cc1	45.1
CC(=O)CNC(=O)c1cccc(C(N)=O)c1	0.0